Geometry (computed, gas phase, Å, at the energy minimum)

23
C10H9NO3
C 0.5362 -0.9576 -0.0221
C -0.1765 0.1259 -0.5372
O -1.4649 -3.7527 2.2059
C -0.0984 -1.9206 0.7508
C 1.8429 2.1036 0.5995
C 0.4393 1.1806 -1.3813
O 2.3894 1.1228 1.0518
H 0.4398 -2.7623 1.1567
H 2.0938 1.5358 -2.7992
H -0.2563 1.6186 -2.0845
H 1.6209 2.9671 1.2480
H 1.5937 -1.0518 -0.2117
O -3.3194 -2.6447 2.0479
H 1.2370 3.2466 -1.1460
H 2.5218 0.4471 -1.3919
C 1.8668 1.2028 -1.7988
C -1.4538 -1.7880 1.0015
H -2.1063 1.0590 -0.6621
C -2.1949 -0.7262 0.5066
N -2.1299 -2.8055 1.8137
C 1.4123 2.2355 -0.8082
C -1.5446 0.2247 -0.2633
H -3.2490 -0.6607 0.7236

Structure: O=C[C@H]1C[C@H]1c1ccc([N+](=O)[O-])cc1

23
C10H9NO3
C -0.0345 0.2084 1.5917
H 2.1216 -0.9921 0.5691
H 2.7294 -1.2743 -1.8270
H -0.5678 1.7368 3.0791
C 1.8227 -0.7682 -1.5364
O 2.3729 -1.0219 -4.1756
C -0.2015 0.3959 -2.1895
N 1.3331 -0.4324 -3.9209
O 0.5686 0.0266 -4.7572
H -0.8321 0.7741 -2.9783
C -0.5336 0.5518 -0.8531
C -1.4765 0.0156 2.0565
C -0.8182 1.3711 2.0948
H -2.2130 -0.1758 1.2895
H -1.4508 1.0671 -0.6016
H 0.6938 -0.1915 2.2842
C 0.9756 -0.2638 -2.5088
C 1.4723 -0.6042 -0.2036
C 0.2959 0.0557 0.1572
H -1.1538 2.1043 1.3774
H -2.5382 -1.3453 3.4215
C -1.6608 -0.6828 3.3472
O -0.9052 -0.5550 4.2839

Structure: O=C[C@H]1C[C@@H]1c1ccc([N+](=O)[O-])cc1

18
C8H8O2
C 0.2346 -2.0265 0.6985
C -0.2830 -2.2577 2.0150
H -1.4845 -0.8269 3.2386
C 1.4268 2.0378 -1.6407
H -1.0404 1.2496 -2.3115
C 0.4268 1.5115 -0.6905
C -0.9412 -1.1283 2.3631
O 1.4948 1.6886 -2.7984
H -1.7684 1.2396 -0.6180
H -0.1777 -3.1432 2.6154
C -0.1538 -0.7733 0.3505
C -0.9098 1.0862 -1.2525
O -0.8757 -0.2079 1.3585
C 0.0626 0.0353 -0.8489
H 0.5899 -0.4652 -1.6481
H 0.8143 -2.6992 0.0920
H 2.1356 2.7811 -1.2403
H 0.4491 1.8984 0.3172

Structure: O=C[C@H]1C[C@@H]1c1ccco1

14
C4H6FNO2
F -1.0961 0.1822 -2.3553
C -0.4243 -0.3228 0.6645
H -0.9023 1.7158 -1.0745
H -1.4587 -0.0409 0.7603
C -0.2794 0.9547 -1.5464
H 1.0820 -0.6465 -0.8842
N -0.1933 -1.6726 1.1824
O -1.1601 -2.2539 1.6483
O 0.9407 -2.1241 1.1168
C 0.3885 0.0986 -0.5223
H 0.3879 1.6857 1.0406
C 0.6862 0.6698 0.8295
H 1.5737 0.3134 1.3270
H 0.4553 1.4405 -2.1867

Structure: O=[N+]([O-])[C@H]1C[C@@H]1CF

11
C3H4ClNO2
O 1.7852 -0.4375 -1.0027
O 0.3296 -1.8936 -1.6936
C -0.2682 -0.5662 0.0598
H -0.2240 0.2749 2.1079
C -0.7424 0.8640 0.0305
Cl -0.1798 1.9685 -1.1906
H -1.7874 1.0077 0.2517
C 0.1721 0.4015 1.1125
H 1.1995 0.7211 1.0297
H -0.9880 -1.3439 0.2469
N 0.7033 -0.9966 -0.9521

Structure: O=[N+]([O-])[C@H]1C[C@H]1Cl

11
C3H4ClNO2
H -0.9722 -0.4422 -1.4252
C 0.0985 -1.0236 0.3958
H -0.2960 1.0185 1.2384
C -1.0332 -0.4104 -0.3484
H 0.9056 -1.4574 -0.1719
H -2.0152 -0.4505 0.0955
Cl -0.1939 -1.8137 1.9224
O 1.2890 2.2844 -0.0808
C -0.0330 0.4668 0.3532
O 1.3169 0.6413 -1.5023
N 0.9333 1.1868 -0.4769

Structure: O=[N+]([O-])[C@H]1C[C@@H]1Cl